Calculated geometry and vibrations (isolated molecules, Å, at the energy minimum)

CS(=O)(=O)[C@@H](N)C(=O)NCc1ccc(Cl)cc1, C10H13ClN2O3S:

30
C10H13ClN2O3S
H 1.172 -3.640 0.781
N 0.342 3.500 -1.084
C -0.023 -1.941 1.354
C -1.416 0.087 1.875
H -0.369 3.101 -1.683
C -0.570 1.790 0.370
S 2.023 1.452 -0.401
C -0.469 -3.311 -0.558
C -1.128 -1.144 1.053
H 0.571 -0.325 -0.970
H 1.162 3.772 -1.607
H 0.446 1.100 1.959
O 3.010 2.204 -1.122
Cl -0.050 -4.652 -1.570
H 0.932 0.750 -2.364
H -1.329 -0.125 2.938
H 1.071 3.125 0.845
C 1.337 0.246 -1.490
O -1.528 1.706 -0.378
H -2.173 -2.778 -1.742
H 2.168 -0.396 -1.773
C 0.659 2.605 -0.025
H -2.421 0.451 1.676
C 0.314 -3.025 0.553
C -1.900 -1.453 -0.064
O 2.377 0.809 0.839
N -0.481 1.163 1.564
H 0.594 -1.709 2.212
H -2.744 -0.827 -0.316
C -1.578 -2.538 -0.873

Frequencies (harmonic, cm-1): 25, 38, 42, 80, 84, 110, 140, 172, 187, 222, 234, 259, 288, 305, 323, 340, 368, 372, 387, 414, 418, 444, 485, 526, 568, 583, 631, 642, 670, 728, 729, 743, 797, 817, 843, 857, 867, 885, 965, 967, 978, 983, 1026, 1037, 1057, 1119, 1124, 1127, 1171, 1199, 1222, 1238, 1264, 1274, 1293, 1316, 1343, 1353, 1358, 1382, 1402, 1440, 1453, 1456, 1485, 1531, 1575, 1622, 1626, 1646, 1755, 3043, 3058, 3082, 3141, 3165, 3173, 3176, 3196, 3213, 3214, 3514, 3573, 3619
Zero-point energy: 145.2 kcal/mol
Entropy at 298.15 K (vibrations below 60 cm^-1 counted as 60): 549.5 J/(mol K)
Rotational constants (GHz): 0.635, 0.245, 0.213

CC(=O)OCSC(=O)CC1CC1, C8H12O3S:

24
C8H12O3S
H -1.405 -1.276 2.512
O -0.770 1.293 -1.748
H -0.364 0.201 2.728
C 1.867 -0.748 1.426
C -2.675 0.873 -3.054
O 1.418 -0.913 -0.924
H 1.220 1.052 -2.264
C 0.565 -1.680 3.469
C 1.490 -0.225 0.061
H -2.679 -0.192 -2.830
H 0.715 2.731 -1.929
C 0.733 -1.574 1.982
H 0.234 -2.623 3.875
S 1.109 1.520 0.061
C -0.413 -0.876 2.655
C 0.599 1.690 -1.640
C -1.266 1.379 -3.002
H 1.265 -1.138 4.088
H 0.491 -2.450 1.397
H -3.082 1.045 -4.043
H -3.277 1.374 -2.300
O -0.631 1.805 -3.931
H 2.087 0.083 2.099
H 2.767 -1.353 1.311

Frequencies (harmonic, cm-1): 25, 28, 32, 49, 71, 77, 146, 161, 192, 259, 262, 332, 348, 397, 436, 501, 587, 603, 630, 723, 776, 801, 815, 846, 907, 929, 932, 955, 999, 1006, 1054, 1054, 1071, 1073, 1080, 1141, 1172, 1202, 1226, 1262, 1268, 1269, 1316, 1348, 1411, 1416, 1472, 1473, 1480, 1481, 1487, 1520, 1763, 1804, 3046, 3067, 3086, 3103, 3143, 3144, 3149, 3152, 3180, 3182, 3232, 3244
Zero-point energy: 120.7 kcal/mol
Entropy at 298.15 K (vibrations below 60 cm^-1 counted as 60): 497.2 J/(mol K)
Rotational constants (GHz): 1.549, 0.379, 0.348

C[Si](C)(C)/C=C/[C@@H](C=O)CF, C8H15FOSi:

26
C8H15FOSi
C 0.857 -1.544 -2.588
H -1.776 3.146 0.912
C -1.768 0.992 2.670
H -3.431 2.640 1.290
C -0.438 -0.552 -0.030
C 1.984 -2.383 0.120
C -2.007 1.017 1.174
C 2.299 0.509 -0.831
H -1.474 0.008 3.074
F -2.824 2.342 -0.605
H 2.923 -2.685 -0.344
H 0.191 -2.408 -2.607
H 2.516 0.848 0.182
H -2.752 0.247 0.953
C -0.717 0.649 0.491
H -1.228 -1.301 0.013
H 1.852 1.340 -1.379
H 2.197 -2.084 1.147
C -2.525 2.374 0.748
Si 1.188 -0.989 -0.836
O -1.856 1.960 3.385
H 1.784 -1.829 -3.089
H 0.029 1.440 0.471
H 1.334 -3.259 0.155
H 0.390 -0.749 -3.169
H 3.251 0.272 -1.310

Frequencies (harmonic, cm-1): 18, 45, 67, 77, 111, 122, 154, 162, 171, 179, 190, 192, 217, 244, 271, 324, 338, 411, 473, 623, 678, 684, 702, 704, 736, 752, 784, 816, 856, 865, 872, 888, 928, 1015, 1040, 1076, 1124, 1150, 1213, 1277, 1287, 1289, 1291, 1297, 1334, 1344, 1409, 1433, 1458, 1460, 1462, 1471, 1471, 1479, 1518, 1656, 1770, 2942, 3027, 3028, 3028, 3042, 3075, 3094, 3109, 3110, 3111, 3114, 3115, 3116, 3123, 3134
Zero-point energy: 133.2 kcal/mol
Entropy at 298.15 K (vibrations below 60 cm^-1 counted as 60): 520.5 J/(mol K)
Rotational constants (GHz): 1.409, 0.426, 0.373

CO[SiH2]c1ccc([N+](=O)[O-])cc1, C7H9NO3Si:

21
C7H9NO3Si
O 1.864 1.789 -3.592
C -0.871 1.522 -1.352
N 0.800 2.076 -3.066
H -2.239 0.936 0.178
H -1.741 -2.829 0.840
H 1.996 -0.111 -2.159
C 1.075 0.093 -1.637
H 1.486 -1.622 3.732
C -0.592 -0.445 0.050
C 0.608 -0.725 -0.617
O 0.020 -2.026 2.380
O 0.104 3.033 -3.371
H 1.302 -0.393 2.469
Si -1.208 -1.579 1.401
H -2.257 -0.840 2.137
C -1.315 0.691 -0.330
C 0.766 -1.079 3.128
H 0.117 -0.500 3.787
H 1.189 -1.594 -0.336
C 0.318 1.202 -1.985
H -1.420 2.399 -1.657

Frequencies (harmonic, cm-1): 20, 48, 52, 81, 100, 121, 191, 230, 263, 288, 367, 406, 464, 516, 527, 631, 644, 707, 733, 748, 770, 786, 864, 865, 868, 914, 968, 992, 1004, 1037, 1116, 1125, 1134, 1140, 1191, 1206, 1220, 1304, 1344, 1386, 1412, 1490, 1512, 1516, 1524, 1582, 1634, 1645, 2229, 2284, 3019, 3085, 3138, 3176, 3177, 3232, 3232
Zero-point energy: 96.2 kcal/mol
Entropy at 298.15 K (vibrations below 60 cm^-1 counted as 60): 466.6 J/(mol K)
Rotational constants (GHz): 2.282, 0.363, 0.339

N#CCNC(=O)c1cccc(Cl)c1, C9H7ClN2O:

20
C9H7ClN2O
H -0.455 1.766 0.645
C -1.901 -1.837 0.589
H 0.731 -3.872 0.028
H -1.605 -3.939 0.864
C 0.763 3.083 -0.461
C 0.148 -2.963 0.071
H -1.975 0.263 0.213
C 0.614 0.677 -0.716
C 1.833 3.367 0.511
O 1.543 0.686 -1.499
C -1.358 -0.624 0.191
H 0.047 3.901 -0.439
H 1.715 -1.708 -0.722
Cl -3.538 -1.885 1.147
N 0.090 1.834 -0.197
N 2.646 3.588 1.302
H 1.202 3.023 -1.453
C -0.044 -0.589 -0.272
C 0.705 -1.761 -0.343
C -1.159 -3.010 0.542

Frequencies (harmonic, cm-1): 21, 46, 56, 112, 145, 199, 252, 272, 320, 333, 346, 401, 430, 466, 511, 525, 611, 666, 691, 747, 759, 822, 852, 906, 918, 943, 1006, 1015, 1021, 1075, 1104, 1126, 1181, 1184, 1274, 1300, 1322, 1336, 1390, 1449, 1462, 1508, 1547, 1621, 1645, 1751, 2296, 3090, 3147, 3199, 3201, 3215, 3221, 3637
Zero-point energy: 91.0 kcal/mol
Entropy at 298.15 K (vibrations below 60 cm^-1 counted as 60): 457.2 J/(mol K)
Rotational constants (GHz): 1.359, 0.335, 0.293

CC(C)(C)/C=C/C=C\c1ccc(Cl)cc1, C14H17Cl:

32
C14H17Cl
H -4.063 -0.773 -2.008
C 0.114 -0.860 -0.363
H -2.133 0.916 -0.280
H -0.055 0.017 0.247
C 3.585 0.928 1.477
C 2.598 -0.629 -0.178
H -3.672 0.239 0.256
H 4.230 0.121 1.799
C -3.081 -2.402 -0.054
H -2.686 -2.586 0.945
H -4.154 -2.221 0.028
C 2.662 0.697 0.451
C -2.604 0.037 0.161
H 1.318 3.828 0.327
H 1.618 -2.252 -1.040
H -2.855 -1.843 -2.725
C 3.678 2.163 2.102
C 2.847 3.195 1.685
H -2.523 -0.114 -2.580
C -0.930 -1.531 -0.872
H -2.198 -0.103 1.163
H 1.173 1.626 -0.788
H -0.727 -2.411 -1.479
H 3.552 -1.126 -0.316
C -2.387 -1.200 -0.702
C 1.940 3.007 0.651
C -2.993 -0.967 -2.090
C 1.488 -1.286 -0.565
Cl 2.953 4.741 2.457
H -2.935 -3.304 -0.650
C 1.856 1.763 0.039
H 4.385 2.331 2.901

Frequencies (harmonic, cm-1): 25, 28, 51, 86, 109, 159, 180, 222, 236, 270, 282, 304, 308, 318, 345, 355, 371, 411, 426, 440, 484, 528, 556, 605, 640, 700, 737, 767, 786, 818, 844, 861, 879, 946, 949, 962, 963, 969, 975, 988, 1021, 1034, 1045, 1049, 1103, 1120, 1123, 1197, 1203, 1226, 1243, 1260, 1304, 1312, 1318, 1330, 1340, 1396, 1401, 1424, 1426, 1448, 1486, 1491, 1494, 1509, 1510, 1524, 1530, 1607, 1639, 1653, 1697, 3024, 3026, 3031, 3100, 3103, 3106, 3108, 3110, 3111, 3113, 3145, 3165, 3182, 3186, 3196, 3212, 3214
Zero-point energy: 169.4 kcal/mol
Entropy at 298.15 K (vibrations below 60 cm^-1 counted as 60): 518.6 J/(mol K)
Rotational constants (GHz): 1.025, 0.201, 0.178